Computed electron affinities of radicals (gas phase, 298.15 K, machine-learned potential, ±1.8 kJ/mol):

| radical | anion | electron affinity (kJ/mol) |
| --- | --- | --- |
| [CH2]C(=O)NC(C)=S | [CH2-]C(=O)NC(C)=S | 249.0 |
| CC(=O)[N]C(C)=S | CC(=O)[N-]C(C)=S | 270.5 |
| CC(C)(C)C1CCCC(OP([O])(=O)O)C1 | CC(C)(C)C1CCCC(OP(=O)([O-])O)C1 | 420.1 |
| C[N]S(=O)(=O)CF | C[N-]S(=O)(=O)CF | 304.1 |
| CNS(=O)(=O)[CH]F | CNS(=O)(=O)[CH-]F | 198.1 |